**Calculated enthalpies of isomers of C11H14F3NO2 (isolated molecules, 298.15 K, machine-learned potential, ±1.1 kJ/mol)**

| isomer | enthalpy above the lowest of these (kJ/mol) |
| --- | --- |
| N#C[C@@H]1CC[C@]2(OC(F)(F)F)CCCC[C@H]2O1 | 0 |
| N#C[C@@H]1CC[C@]2(OC(F)(F)F)CCCC[C@@H]2O1 | 6 |
| N#C[C@@H]1CC[C@@]2(OC(F)(F)F)CCCC[C@@H]2O1 | 7 |
| N#C[C@@H]1CC[C@@]2(OC(F)(F)F)CCCC[C@H]2O1 | 19 |